Bonds broken and formed, calculated (gas phase, 298.15 K, bond dissociation enthalpies in kJ/mol, from a machine-learned potential, ±1.9 kJ/mol)

CC#CCBC(F)F + [H][H] -> BCC#CC + FCF
Broken: B-C in CC#CCBC(F)F 415.8, H-H in [H][H] 435.4
Formed: B-H in BCC#CC 445.6, C-H in FCF 425.1
ΔH = 851.2 - 870.7 = -19.5 kJ/mol